Conformers of C#Cc1cccc(NC(=O)CC)c1 (computed, gas phase, atoms numbered as in the SMILES, hydrogens last, ±0.004 eV):

{"conformer": "1", "shape": "C6-C7-N8-C9 0°; C7-N8-C9-O10 0°; N8-C9-C11-C12 180°", "relative_energy_ev": 0.000}
{"conformer": "2", "shape": "C6-C7-N8-C9 0°; C7-N8-C9-O10 -3°; N8-C9-C11-C12 167°", "relative_energy_ev": 0.000}
{"conformer": "3", "shape": "C6-C7-N8-C9 -180°; C7-N8-C9-O10 0°; N8-C9-C11-C12 180°", "relative_energy_ev": 0.015}
{"conformer": "4", "shape": "C6-C7-N8-C9 133°; C7-N8-C9-O10 -175°; N8-C9-C11-C12 -158°", "relative_energy_ev": 0.123}